Electron affinities of radicals, calculated (isolated molecules, 298.15 K, ±0.02 eV)

radical,anion,electron affinity (eV)
[O]Cc1cncc(S)c1,[O-]Cc1cncc(S)c1,2.515
OCc1cncc([S])c1,OCc1cncc([S-])c1,2.759